Reaction enthalpies from bond strengths (calculated, gas phase, 298.15 K, bond dissociation enthalpies in kcal/mol, ±0.5 kcal/mol)

C#CC1CCC(C=O)C1 + chloromethane (CCl) -> propyne (C#CC) + O=CC1CCC(Cl)C1: ΔH -4.2 kcal/mol
  broken: C-C in C#CC1CCC(C=O)C1 122.1, C-Cl in chloromethane (CCl) 83.6
  formed: C-C in propyne (C#CC) 126.2, C-Cl in O=CC1CCC(Cl)C1 83.7

C#CC1CCC(Cl)C1 + hydrogen peroxide (OO) -> water (O) + C#CC1(O)CCC(Cl)C1: ΔH -64.5 kcal/mol
  broken: H-C in C#CC1CCC(Cl)C1 85.1, O-O in hydrogen peroxide (OO) 50.1
  formed: H-O in water (O) 118.6, C-O in C#CC1(O)CCC(Cl)C1 81.1

cyclopropylcyclopentane (C1CCC(C2CC2)C1) + water (O) -> hydroxycyclopentane (OC1CCCC1) + cyclopropane (C1CC1): ΔH 11.6 kcal/mol
  broken: C-C in cyclopropylcyclopentane (C1CCC(C2CC2)C1) 94.7, O-H in water (O) 118.6
  formed: C-O in hydroxycyclopentane (OC1CCCC1) 93.0, C-H in cyclopropane (C1CC1) 108.7